Relaxed molecules, computed positions (Å). Atoms in the order of the SMILES, hydrogens last

C=C[C@H](Cl)C[C@@H](C=C)c1ccc(N)cc1

Bonds of each atom but hydrogen, with their lengths:
C1: C2 1.331, H16 1.080, H17 1.082
C2: C1 1.331, C3 1.490, H18 1.085
C3: C2 1.490, Cl4 1.808, C5 1.521, H19 1.087
Cl4: C3 1.808
C5: C3 1.521, C6 1.531, H20 1.090, H21 1.092
C6: C5 1.531, C7 1.506, C9 1.516, H22 1.094
C7: C6 1.506, C8 1.333, H23 1.085
C8: C7 1.333, H24 1.081, H25 1.081
C9: C6 1.516, C10 1.391, C15 1.396
C10: C9 1.391, C11 1.391, H26 1.082
C11: C10 1.391, C12 1.394, H27 1.083
C12: C11 1.394, N13 1.398, C14 1.398
N13: C12 1.398, H28 1.007, H29 1.006
C14: C12 1.398, C15 1.386, H30 1.084
C15: C9 1.396, C14 1.386, H31 1.083

Double bonds: C1=C2, C7=C8
Aromatic bonds: C9:C10, C9:C15, C10:C11, C11:C12, C12:C14, C14:C15

Angles: C1–C2–C3 123°, C2–C3–Cl4 108°, C2–C3–C5 113°, Cl4–C3–C5 108°, C3–C5–C6 112°, C5–C6–C7 113°, C5–C6–C9 112°, C7–C6–C9 110°, C6–C7–C8 127°, C6–C9–C10 121°, C6–C9–C15 121°, C10–C9–C15 118°, C9–C10–C11 121°, C10–C11–C12 120°, C11–C12–N13 121°, C11–C12–C14 119°, N13–C12–C14 121°, C12–C14–C15 121°, C9–C15–C14 121°

Positions:
C1 2.424 -1.555 -1.808
C2 1.305 -2.242 -1.590
C3 0.565 -2.212 -0.297
Cl4 0.590 -3.875 0.411
C5 -0.887 -1.781 -0.439
C6 -1.019 -0.332 -0.915
C7 -2.452 0.085 -1.113
C8 -3.536 -0.650 -0.863
C9 -0.321 0.632 0.024
C10 0.780 1.375 -0.389
C11 1.438 2.239 0.480
C12 1.007 2.377 1.798
N13 1.627 3.282 2.664
C14 -0.106 1.643 2.217
C15 -0.756 0.788 1.341
H16 2.927 -1.590 -2.763
H17 2.862 -0.943 -1.031
H18 0.872 -2.859 -2.371
H19 1.084 -1.585 0.423
H20 -1.378 -1.901 0.527
H21 -1.384 -2.452 -1.142
H22 -0.518 -0.245 -1.884
H23 -2.579 1.099 -1.478
H24 -3.475 -1.663 -0.490
H25 -4.524 -0.246 -1.031
H26 1.137 1.277 -1.406
H27 2.289 2.812 0.132
H28 2.587 3.480 2.435
H29 1.527 3.054 3.639
H30 -0.464 1.751 3.234
H31 -1.623 0.238 1.686

CS(=O)(=O)[C@H]1CC[C@@H](CN)C1=O

Bonds of each atom but hydrogen, with their lengths:
C1: S2 1.760, H13 1.086, H14 1.089, H15 1.086
S2: C1 1.760, O3 1.438, O4 1.433, C5 1.784
O3: S2 1.438
O4: S2 1.433
C5: S2 1.784, C6 1.532, C11 1.535, H16 1.092
C6: C5 1.532, C7 1.539, H17 1.086, H18 1.088
C7: C6 1.539, C8 1.530, H19 1.087, H20 1.091
C8: C7 1.530, C9 1.534, C11 1.518, H21 1.091
C9: C8 1.534, N10 1.457, H22 1.095, H23 1.090
N10: C9 1.457, H24 1.015, H25 1.010
C11: C5 1.535, C8 1.518, O12 1.207
O12: C11 1.207

Double bonds: S2=O3, S2=O4, C11=O12

Angles: C1–S2–O3 108°, C1–S2–O4 109°, C1–S2–C5 105°, O3–S2–O4 120°, O3–S2–C5 107°, O4–S2–C5 107°, S2–C5–C6 111°, S2–C5–C11 113°, C6–C5–C11 105°, C5–C6–C7 105°, C6–C7–C8 106°, C7–C8–C9 115°, C7–C8–C11 105°, C9–C8–C11 110°, C8–C9–N10 112°, C5–C11–C8 109°, C5–C11–O12 125°, C8–C11–O12 126°

Positions:
C1 0.221 -3.244 0.378
S2 0.486 -1.714 1.207
O3 1.755 -1.186 0.785
O4 0.229 -1.901 2.604
C5 -0.779 -0.629 0.571
C6 -0.743 0.721 1.294
C7 -1.188 1.740 0.230
C8 -0.665 1.209 -1.106
C9 0.695 1.774 -1.534
N10 1.660 1.734 -0.443
C11 -0.574 -0.294 -0.913
O12 -0.384 -1.104 -1.787
H13 0.283 -3.075 -0.693
H14 1.014 -3.904 0.725
H15 -0.750 -3.635 0.667
H16 -1.733 -1.146 0.692
H17 -1.372 0.722 2.179
H18 0.279 0.946 1.593
H19 -0.797 2.729 0.453
H20 -2.277 1.799 0.204
H21 -1.359 1.383 -1.930
H22 1.010 1.234 -2.433
H23 0.546 2.818 -1.809
H24 1.951 0.783 -0.238
H25 2.492 2.248 -0.696

O=C1N[C@H](c2ccc(C(F)(F)F)cc2)[C@H]1C1CC1

Bonds of each atom but hydrogen, with their lengths:
O1: C2 1.202
C2: O1 1.202, N3 1.369, C15 1.541
N3: C2 1.369, C4 1.463, H19 1.007
C4: N3 1.463, C5 1.499, C15 1.566, H20 1.091
C5: C4 1.499, C6 1.394, C14 1.394
C6: C5 1.394, C7 1.388, H21 1.082
C7: C6 1.388, C8 1.391, H22 1.081
C8: C7 1.391, C9 1.499, C13 1.391
C9: C8 1.499, F10 1.338, F11 1.336, F12 1.342
F10: C9 1.338
F11: C9 1.336
F12: C9 1.342
C13: C8 1.391, C14 1.388, H23 1.080
C14: C5 1.394, C13 1.388, H24 1.081
C15: C2 1.541, C4 1.566, C16 1.498, H25 1.091
C16: C15 1.498, C17 1.504, C18 1.503, H26 1.083
C17: C16 1.504, C18 1.503, H27 1.079, H28 1.082
C18: C16 1.503, C17 1.503, H29 1.079, H30 1.079

Double bond: O1=C2
Aromatic bonds: C5:C6, C5:C14, C6:C7, C7:C8, C8:C13, C13:C14

Angles: O1–C2–N3 133°, O1–C2–C15 136°, N3–C2–C15 92°, C2–N3–C4 96°, N3–C4–C5 116°, N3–C4–C15 87°, C5–C4–C15 117°, C4–C5–C6 120°, C4–C5–C14 121°, C6–C5–C14 119°, C5–C6–C7 121°, C6–C7–C8 120°, C7–C8–C9 120°, C7–C8–C13 120°, C9–C8–C13 120°, C8–C9–F10 112°, C8–C9–F11 112°, C8–C9–F12 112°, F10–C9–F11 107°, F10–C9–F12 107°, F11–C9–F12 107°, C8–C13–C14 120°, C5–C14–C13 120°, C2–C15–C4 85°, C2–C15–C16 117°, C4–C15–C16 117°, C15–C16–C17 120°, C15–C16–C18 120°, C17–C16–C18 60°, C16–C17–C18 60°, C16–C18–C17 60°

Positions:
O1 1.262 3.034 -2.031
C2 0.649 2.162 -1.475
N3 -0.350 2.184 -0.539
C4 -0.588 0.740 -0.541
C5 -0.462 0.045 0.781
C6 -1.203 -1.110 1.026
C7 -1.061 -1.802 2.221
C8 -0.175 -1.333 3.185
C9 0.005 -2.100 4.460
F10 -1.134 -2.680 4.857
F11 0.427 -1.321 5.460
F12 0.910 -3.081 4.323
C13 0.566 -0.179 2.955
C14 0.420 0.507 1.757
C15 0.624 0.622 -1.525
C16 0.364 -0.007 -2.859
C17 -0.437 0.728 -3.899
C18 1.041 0.531 -4.088
H19 -0.899 2.951 -0.185
H20 -1.523 0.465 -1.032
H21 -1.900 -1.466 0.279
H22 -1.644 -2.692 2.410
H23 1.246 0.184 3.711
H24 0.985 1.411 1.580
H25 1.499 0.190 -1.037
H26 0.225 -1.080 -2.824
H27 -1.114 0.153 -4.512
H28 -0.771 1.730 -3.666
H29 1.369 -0.181 -4.830
H30 1.666 1.401 -3.959

C[S@](=O)[C@H]1CCC=C[C@@H]1c1ccccc1

Bonds of each atom but hydrogen, with their lengths:
C1: S2 1.797, H16 1.088, H17 1.088, H18 1.088
S2: C1 1.797, O3 1.487, C4 1.838
O3: S2 1.487
C4: S2 1.838, C5 1.522, C9 1.536, H19 1.094
C5: C4 1.522, C6 1.524, H20 1.087, H21 1.093
C6: C5 1.524, C7 1.499, H22 1.094, H23 1.091
C7: C6 1.499, C8 1.335, H24 1.083
C8: C7 1.335, C9 1.511, H25 1.083
C9: C4 1.536, C8 1.511, C10 1.511, H26 1.096
C10: C9 1.511, C11 1.393, C15 1.396
C11: C10 1.393, C12 1.393, H27 1.083
C12: C11 1.393, C13 1.390, H28 1.081
C13: C12 1.390, C14 1.392, H29 1.080
C14: C13 1.392, C15 1.389, H30 1.081
C15: C10 1.396, C14 1.389, H31 1.082

Double bonds: S2=O3, C7=C8
Aromatic bonds: C10:C11, C10:C15, C11:C12, C12:C13, C13:C14, C14:C15

Angles: C1–S2–O3 105°, C1–S2–C4 98°, O3–S2–C4 107°, S2–C4–C5 108°, S2–C4–C9 111°, C5–C4–C9 110°, C4–C5–C6 110°, C5–C6–C7 112°, C6–C7–C8 123°, C7–C8–C9 124°, C4–C9–C8 110°, C4–C9–C10 113°, C8–C9–C10 111°, C9–C10–C11 121°, C9–C10–C15 120°, C11–C10–C15 119°, C10–C11–C12 121°, C11–C12–C13 120°, C12–C13–C14 120°, C13–C14–C15 120°, C10–C15–C14 121°

Positions:
C1 0.175 0.749 2.582
S2 -0.979 -0.558 2.148
O3 -0.799 -1.600 3.193
C4 -0.136 -1.168 0.633
C5 -0.363 -2.670 0.544
C6 0.453 -3.245 -0.608
C7 0.298 -2.426 -1.854
C8 -0.226 -1.198 -1.859
C9 -0.684 -0.467 -0.619
C10 -0.299 0.993 -0.681
C11 -1.246 1.993 -0.474
C12 -0.873 3.335 -0.469
C13 0.455 3.689 -0.674
C14 1.406 2.697 -0.897
C15 1.029 1.360 -0.905
H16 -0.189 1.168 3.518
H17 0.203 1.513 1.808
H18 1.154 0.298 2.731
H19 0.933 -0.963 0.746
H20 -0.103 -3.138 1.490
H21 -1.426 -2.857 0.369
H22 1.510 -3.297 -0.330
H23 0.141 -4.272 -0.804
H24 0.619 -2.863 -2.791
H25 -0.333 -0.660 -2.793
H26 -1.778 -0.516 -0.571
H27 -2.280 1.720 -0.305
H28 -1.619 4.100 -0.303
H29 0.746 4.729 -0.670
H30 2.439 2.966 -1.069
H31 1.770 0.591 -1.082

NC(=O)C[C@H](Cc1ccccc1)N=O

Bonds of each atom but hydrogen, with their lengths:
N1: C2 1.361, H15 1.002, H16 1.004
C2: N1 1.361, O3 1.216, C4 1.516
O3: C2 1.216
C4: C2 1.516, C5 1.510, H17 1.091, H18 1.090
C5: C4 1.510, C6 1.531, N13 1.495, H19 1.093
C6: C5 1.531, C7 1.503, H20 1.091, H21 1.093
C7: C6 1.503, C8 1.393, C12 1.396
C8: C7 1.393, C9 1.392, H22 1.084
C9: C8 1.392, C10 1.390, H23 1.080
C10: C9 1.390, C11 1.391, H24 1.082
C11: C10 1.391, C12 1.389, H25 1.081
C12: C7 1.396, C11 1.389, H26 1.083
N13: C5 1.495, O14 1.206
O14: N13 1.206

Double bonds: C2=O3, N13=O14
Aromatic bonds: C7:C8, C7:C12, C8:C9, C9:C10, C10:C11, C11:C12

Angles: N1–C2–O3 123°, N1–C2–C4 116°, O3–C2–C4 122°, C2–C4–C5 111°, C4–C5–C6 114°, C4–C5–N13 114°, C6–C5–N13 106°, C5–C6–C7 112°, C6–C7–C8 121°, C6–C7–C12 120°, C8–C7–C12 119°, C7–C8–C9 121°, C8–C9–C10 120°, C9–C10–C11 120°, C10–C11–C12 120°, C7–C12–C11 121°, C5–N13–O14 114°

Positions:
N1 -0.816 3.825 0.816
C2 0.113 2.858 0.585
O3 1.233 3.110 0.185
C4 -0.368 1.432 0.770
C5 0.749 0.529 1.236
C6 0.388 -0.959 1.241
C7 0.134 -1.486 -0.144
C8 -1.158 -1.777 -0.575
C9 -1.392 -2.239 -1.867
C10 -0.329 -2.414 -2.745
C11 0.965 -2.126 -2.324
C12 1.194 -1.666 -1.034
N13 1.229 0.834 2.619
O14 0.647 1.743 3.158
H15 -1.623 3.617 1.372
H16 -0.492 4.775 0.795
H17 -0.713 1.079 -0.203
H18 -1.212 1.387 1.459
H19 1.637 0.686 0.619
H20 1.208 -1.504 1.710
H21 -0.497 -1.109 1.864
H22 -1.989 -1.646 0.108
H23 -2.400 -2.463 -2.184
H24 -0.508 -2.774 -3.749
H25 1.797 -2.263 -3.001
H26 2.204 -1.446 -0.712

C/C(=C/[C@H]1CO1)c1ccc(C(F)(F)F)cc1

Bonds of each atom but hydrogen, with their lengths:
C1: C2 1.503, H17 1.091, H18 1.087, H19 1.091
C2: C1 1.503, C3 1.342, C7 1.483
C3: C2 1.342, C4 1.473, H20 1.084
C4: C3 1.473, C5 1.463, O6 1.443, H21 1.083
C5: C4 1.463, O6 1.426, H22 1.083, H23 1.083
O6: C4 1.443, C5 1.426
C7: C2 1.483, C8 1.399, C16 1.396
C8: C7 1.399, C9 1.386, H24 1.081
C9: C8 1.386, C10 1.392, H25 1.081
C10: C9 1.392, C11 1.500, C15 1.387
C11: C10 1.500, F12 1.340, F13 1.336, F14 1.341
F12: C11 1.340
F13: C11 1.336
F14: C11 1.341
C15: C10 1.387, C16 1.390, H26 1.080
C16: C7 1.396, C15 1.390, H27 1.082

Double bond: C2=C3
Aromatic bonds: C7:C8, C7:C16, C8:C9, C9:C10, C10:C15, C15:C16

Angles: C1–C2–C3 121°, C1–C2–C7 116°, C3–C2–C7 123°, C2–C3–C4 125°, C3–C4–C5 121°, C3–C4–O6 116°, C5–C4–O6 59°, C4–C5–O6 60°, C4–O6–C5 61°, C2–C7–C8 121°, C2–C7–C16 121°, C8–C7–C16 119°, C7–C8–C9 121°, C8–C9–C10 120°, C9–C10–C11 119°, C9–C10–C15 120°, C11–C10–C15 121°, C10–C11–F12 112°, C10–C11–F13 112°, C10–C11–F14 112°, F12–C11–F13 107°, F12–C11–F14 107°, F13–C11–F14 107°, C10–C15–C16 120°, C7–C16–C15 121°

Positions:
C1 -1.239 -1.005 2.530
C2 -0.897 -1.025 1.067
C3 -1.346 -2.001 0.263
C4 -1.007 -2.149 -1.163
C5 -1.394 -3.349 -1.905
O6 -2.120 -2.134 -2.081
C7 -0.071 0.102 0.569
C8 1.104 0.476 1.230
C9 1.863 1.543 0.777
C10 1.448 2.261 -0.341
C11 2.276 3.426 -0.795
F12 3.559 3.081 -0.969
F13 1.842 3.940 -1.949
F14 2.267 4.418 0.108
C15 0.279 1.913 -1.002
C16 -0.476 0.839 -0.545
H17 -1.733 -0.069 2.794
H18 -1.893 -1.834 2.789
H19 -0.340 -1.076 3.144
H20 -2.003 -2.757 0.678
H21 -0.148 -1.595 -1.520
H22 -0.804 -3.658 -2.759
H23 -1.935 -4.134 -1.391
H24 1.433 -0.079 2.097
H25 2.776 1.817 1.287
H26 -0.045 2.478 -1.863
H27 -1.394 0.574 -1.052

COCC(=O)/C=C\[S@](C)=O

Bonds of each atom but hydrogen, with their lengths:
C1: O2 1.410, H11 1.094, H12 1.093, H13 1.085
O2: C1 1.410, C3 1.403
C3: O2 1.403, C4 1.513, H14 1.097, H15 1.096
C4: C3 1.513, O5 1.218, C6 1.474
O5: C4 1.218
C6: C4 1.474, C7 1.340, H16 1.081
C7: C6 1.340, S8 1.788, H17 1.085
S8: C7 1.788, C9 1.804, O10 1.481
C9: S8 1.804, H18 1.085, H19 1.088, H20 1.087
O10: S8 1.481

Double bonds: C4=O5, C6=C7, S8=O10

Angles: C1–O2–C3 111°, O2–C3–C4 111°, C3–C4–O5 119°, C3–C4–C6 119°, O5–C4–C6 122°, C4–C6–C7 121°, C6–C7–S8 127°, C7–S8–C9 96°, C7–S8–O10 104°, C9–S8–O10 106°

Positions:
C1 -0.231 -3.695 0.928
O2 -0.094 -2.292 0.880
C3 -0.245 -1.808 -0.428
C4 -0.118 -0.301 -0.468
O5 -0.150 0.267 -1.545
C6 0.020 0.445 0.796
C7 -0.175 1.770 0.840
S8 -0.762 2.822 -0.481
C9 0.863 3.185 -1.175
O10 -1.207 4.056 0.207
H11 0.523 -4.184 0.304
H12 -1.223 -4.003 0.589
H13 -0.094 -3.998 1.961
H14 -1.229 -2.064 -0.839
H15 0.513 -2.226 -1.100
H16 0.256 -0.108 1.694
H17 -0.110 2.332 1.766
H18 1.294 2.275 -1.579
H19 1.478 3.619 -0.390
H20 0.692 3.915 -1.962